Computed bonds broken and formed (isolated molecules, 298.15 K, bond dissociation enthalpies in kcal/mol, machine-learned potential, ±0.5 kcal/mol)

NC=C=CCCCO + bromine, BrBr → OCCCC=C=CBr + NBr
Broken: C-N in NC=C=CCCCO 77.0, Br-Br in bromine, BrBr 46.0
Formed: C-Br in OCCCC=C=CBr 57.9, N-Br in NBr 52.1
ΔH = 123.0 - 110.0 = 13.0 kcal/mol